Relaxed molecules, calculated positions (Å). Atoms in the order of the SMILES, hydrogens last

N#CC=C=CN

Bonds of each atom but hydrogen, with their lengths:
N1: C2 1.158
C2: N1 1.158, C3 1.435
C3: C2 1.435, C4 1.314, H7 1.084
C4: C3 1.314, C5 1.310
C5: C4 1.310, N6 1.396, H8 1.082
N6: C5 1.396, H9 1.008, H10 1.005

Angles: N1–C2–C3 179°, C2–C3–C4 122°, C3–C4–C5 177°, C4–C5–N6 126°

atom x y z
N1 1.031 2.896 -1.682
C2 0.760 1.776 -1.567
C3 0.418 0.386 -1.460
C4 0.265 -0.202 -0.295
C5 0.122 -0.841 0.840
N6 -1.079 -1.056 1.519
H7 0.290 -0.150 -2.393
H8 0.993 -1.303 1.286
H9 -1.827 -0.444 1.233
H10 -0.976 -1.063 2.519

O=C(O)Cc1ccc([N+](=O)[O-])[nH]1

Bonds of each atom but hydrogen, with their lengths:
O1: C2 1.204
C2: O1 1.204, O3 1.341, C4 1.506
O3: C2 1.341, H13 0.967
C4: C2 1.506, C5 1.491, H14 1.094, H15 1.088
C5: C4 1.491, C6 1.384, N12 1.360
C6: C5 1.384, C7 1.411, H16 1.077
C7: C6 1.411, C8 1.373, H17 1.074
C8: C7 1.373, N9 1.421, N12 1.361
N9: C8 1.421, O10 1.229, O11 1.224
O10: N9 1.229
O11: N9 1.224
N12: C5 1.360, C8 1.361, H18 1.009

Angles: O1–C2–O3 123°, O1–C2–C4 126°, O3–C2–C4 111°, C2–C4–C5 115°, C4–C5–C6 129°, C4–C5–N12 123°, C6–C5–N12 108°, C5–C6–C7 108°, C6–C7–C8 106°, C7–C8–N9 130°, C7–C8–N12 110°, N9–C8–N12 120°, C8–N9–O10 117°, C8–N9–O11 118°, O10–N9–O11 125°, C5–N12–C8 108°

atom x y z
O1 1.757 1.772 -0.630
C2 1.627 1.765 0.567
O3 2.467 2.404 1.395
C4 0.503 1.113 1.329
C5 -0.166 -0.015 0.620
C6 -0.820 -1.111 1.155
C7 -1.349 -1.865 0.086
C8 -0.990 -1.191 -1.055
N9 -1.230 -1.507 -2.419
O10 -0.774 -0.737 -3.261
O11 -1.872 -2.520 -2.662
N12 -0.286 -0.072 -0.733
H13 3.126 2.840 0.838
H14 -0.214 1.914 1.534
H15 0.872 0.779 2.296
H16 -0.909 -1.332 2.205
H17 -1.915 -2.777 0.122
H18 0.173 0.542 -1.389

C=C[C@@H](S/C=C/c1ccc(OC)cc1)C(=O)OC

Bonds of each atom but hydrogen, with their lengths:
C1: C2 1.332, H19 1.082, H20 1.079
C2: C1 1.332, C3 1.492, H21 1.082
C3: C2 1.492, S4 1.836, C15 1.511, H22 1.088
S4: C3 1.836, C5 1.750
C5: S4 1.750, C6 1.341, H23 1.082
C6: C5 1.341, C7 1.463, H24 1.085
C7: C6 1.463, C8 1.405, C14 1.392
C8: C7 1.405, C9 1.380, H25 1.080
C9: C8 1.380, C10 1.399, H26 1.080
C10: C9 1.399, O11 1.359, C13 1.391
O11: C10 1.359, C12 1.414
C12: O11 1.414, H27 1.090, H28 1.091, H29 1.084
C13: C10 1.391, C14 1.394, H30 1.078
C14: C7 1.392, C13 1.394, H31 1.083
C15: C3 1.511, O16 1.206, O17 1.337
O16: C15 1.206
O17: C15 1.337, C18 1.433
C18: O17 1.433, H32 1.083, H33 1.088, H34 1.087

Angles: C1–C2–C3 123°, C2–C3–S4 113°, C2–C3–C15 112°, S4–C3–C15 107°, C3–S4–C5 101°, S4–C5–C6 121°, C5–C6–C7 126°, C6–C7–C8 123°, C6–C7–C14 119°, C8–C7–C14 118°, C7–C8–C9 121°, C8–C9–C10 120°, C9–C10–O11 116°, C9–C10–C13 120°, O11–C10–C13 125°, C10–O11–C12 117°, C10–C13–C14 119°, C7–C14–C13 122°, C3–C15–O16 125°, C3–C15–O17 111°, O16–C15–O17 124°, C15–O17–C18 114°

atom x y z
C1 1.658 1.517 -4.143
C2 1.429 1.589 -2.833
C3 0.814 2.782 -2.181
S4 -0.862 2.435 -1.517
C5 -0.529 1.070 -0.474
C6 -1.362 0.020 -0.420
C7 -1.252 -1.114 0.497
C8 -0.288 -1.188 1.516
C9 -0.205 -2.294 2.337
C10 -1.091 -3.364 2.174
O11 -0.926 -4.403 3.034
C12 -1.816 -5.493 2.894
C13 -2.061 -3.309 1.179
C14 -2.128 -2.186 0.356
C15 1.650 3.304 -1.036
O16 2.228 2.608 -0.239
O17 1.648 4.641 -1.000
C18 2.356 5.204 0.112
H19 1.408 2.336 -4.805
H20 2.097 0.635 -4.584
H21 1.684 0.767 -2.178
H22 0.648 3.583 -2.898
H23 0.341 1.159 0.163
H24 -2.195 -0.011 -1.114
H25 0.401 -0.371 1.671
H26 0.535 -2.353 3.121
H27 -1.727 -5.952 1.909
H28 -2.849 -5.181 3.056
H29 -1.532 -6.211 3.655
H30 -2.760 -4.116 1.031
H31 -2.884 -2.150 -0.419
H32 2.269 6.277 -0.002
H33 1.905 4.877 1.046
H34 3.398 4.894 0.090

CO[C@@H]1N[C@H]1c1ccc(N)cc1

Bonds of each atom but hydrogen, with their lengths:
C1: O2 1.417, H13 1.092, H14 1.085, H15 1.093
O2: C1 1.417, C3 1.384
C3: O2 1.384, N4 1.437, C5 1.486, H16 1.087
N4: C3 1.437, C5 1.486, H17 1.014
C5: C3 1.486, N4 1.486, C6 1.481, H18 1.084
C6: C5 1.481, C7 1.394, C12 1.394
C7: C6 1.394, C8 1.388, H19 1.083
C8: C7 1.388, C9 1.396, H20 1.083
C9: C8 1.396, N10 1.398, C11 1.395
N10: C9 1.398, H21 1.007, H22 1.007
C11: C9 1.395, C12 1.388, H23 1.083
C12: C6 1.394, C11 1.388, H24 1.080

Angles: C1–O2–C3 111°, O2–C3–N4 116°, O2–C3–C5 119°, N4–C3–C5 61°, C3–N4–C5 61°, C3–C5–N4 58°, C3–C5–C6 123°, N4–C5–C6 117°, C5–C6–C7 120°, C5–C6–C12 122°, C7–C6–C12 118°, C6–C7–C8 121°, C7–C8–C9 120°, C8–C9–N10 121°, C8–C9–C11 119°, N10–C9–C11 121°, C9–C11–C12 121°, C6–C12–C11 121°

atom x y z
C1 -1.680 -2.234 -2.728
O2 -0.338 -1.860 -2.986
C3 0.039 -0.772 -2.218
N4 1.453 -0.583 -2.045
C5 0.638 -1.012 -0.879
C6 0.505 -0.057 0.245
C7 -0.004 -0.484 1.470
C8 -0.170 0.401 2.526
C9 0.171 1.747 2.380
N10 -0.052 2.655 3.420
C11 0.684 2.177 1.156
C12 0.852 1.286 0.105
H13 -1.804 -2.558 -1.693
H14 -1.916 -3.054 -3.398
H15 -2.362 -1.402 -2.923
H16 -0.542 0.130 -2.393
H17 1.932 -1.387 -2.435
H18 0.701 -2.060 -0.608
H19 -0.270 -1.525 1.605
H20 -0.567 0.050 3.470
H21 -0.045 2.237 4.336
H22 0.549 3.463 3.391
H23 0.958 3.217 1.031
H24 1.273 1.623 -0.831

CC(=O)O/C=C/C=C/c1ccc([N+](=O)[O-])cc1

Bonds of each atom but hydrogen, with their lengths:
C1: C2 1.495, H18 1.089, H19 1.087, H20 1.084
C2: C1 1.495, O3 1.199, O4 1.366
O3: C2 1.199
O4: C2 1.366, C5 1.374
C5: O4 1.374, C6 1.336, H21 1.079
C6: C5 1.336, C7 1.443, H22 1.083
C7: C6 1.443, C8 1.346, H23 1.084
C8: C7 1.346, C9 1.461, H24 1.085
C9: C8 1.461, C10 1.399, C17 1.403
C10: C9 1.399, C11 1.387, H25 1.082
C11: C10 1.387, C12 1.384, H26 1.078
C12: C11 1.384, N13 1.465, C16 1.389
N13: C12 1.465, O14 1.224, O15 1.222
O14: N13 1.224
O15: N13 1.222
C16: C12 1.389, C17 1.383, H27 1.078
C17: C9 1.403, C16 1.383, H28 1.081

Angles: C1–C2–O3 126°, C1–C2–O4 110°, O3–C2–O4 123°, C2–O4–C5 117°, O4–C5–C6 119°, C5–C6–C7 122°, C6–C7–C8 123°, C7–C8–C9 126°, C8–C9–C10 119°, C8–C9–C17 123°, C10–C9–C17 118°, C9–C10–C11 121°, C10–C11–C12 118°, C11–C12–N13 119°, C11–C12–C16 122°, N13–C12–C16 119°, C12–N13–O14 118°, C12–N13–O15 118°, O14–N13–O15 125°, C12–C16–C17 119°, C9–C17–C16 121°

atom x y z
C1 -1.172 4.918 4.213
C2 -0.421 4.320 3.067
O3 0.478 4.830 2.460
O4 -0.897 3.068 2.797
C5 -0.280 2.370 1.787
C6 -0.740 1.162 1.448
C7 -0.126 0.381 0.401
C8 -0.583 -0.827 0.022
C9 -0.022 -1.674 -1.028
C10 -0.713 -2.833 -1.396
C11 -0.238 -3.674 -2.391
C12 0.951 -3.345 -3.019
N13 1.464 -4.223 -4.073
O14 2.510 -3.901 -4.620
O15 0.816 -5.223 -4.344
C16 1.672 -2.207 -2.680
C17 1.182 -1.380 -1.685
H18 -0.932 4.367 5.121
H19 -2.242 4.830 4.044
H20 -0.887 5.958 4.327
H21 0.562 2.865 1.328
H22 -1.598 0.756 1.969
H23 0.735 0.819 -0.091
H24 -1.460 -1.222 0.525
H25 -1.642 -3.075 -0.896
H26 -0.768 -4.567 -2.682
H27 2.597 -1.992 -3.191
H28 1.749 -0.501 -1.412

N[SiH2]CC=O

Bonds of each atom but hydrogen, with their lengths:
N1: Si2 1.706, H6 1.006, H7 1.008
Si2: N1 1.706, C3 1.893, H8 1.473, H9 1.476
C3: Si2 1.893, C4 1.487, H10 1.090, H11 1.092
C4: C3 1.487, O5 1.211, H12 1.105
O5: C4 1.211

Angles: N1–Si2–C3 115°, Si2–C3–C4 110°, C3–C4–O5 124°

atom x y z
N1 1.279 -1.388 -0.496
Si2 -0.346 -0.873 -0.574
C3 -0.619 0.957 -0.172
C4 -0.224 1.225 1.236
O5 0.890 1.547 1.584
H6 1.910 -1.144 -1.241
H7 1.764 -1.372 0.387
H8 -0.833 -1.096 -1.946
H9 -1.131 -1.653 0.402
H10 -0.003 1.547 -0.851
H11 -1.676 1.186 -0.324
H12 -1.012 1.061 1.993

OCCC/C(O)=C/Cc1ccccc1

Bonds of each atom but hydrogen, with their lengths:
O1: C2 1.430, H15 0.958
C2: O1 1.430, C3 1.512, H16 1.093, H17 1.091
C3: C2 1.512, C4 1.542, H18 1.092, H19 1.091
C4: C3 1.542, C5 1.499, H20 1.096, H21 1.088
C5: C4 1.499, O6 1.363, C7 1.338
O6: C5 1.363, H22 0.968
C7: C5 1.338, C8 1.500, H23 1.082
C8: C7 1.500, C9 1.511, H24 1.091, H25 1.091
C9: C8 1.511, C10 1.392, C14 1.397
C10: C9 1.392, C11 1.393, H26 1.083
C11: C10 1.393, C12 1.389, H27 1.081
C12: C11 1.389, C13 1.393, H28 1.082
C13: C12 1.393, C14 1.388, H29 1.081
C14: C9 1.397, C13 1.388, H30 1.083

Angles: O1–C2–C3 109°, C2–C3–C4 114°, C3–C4–C5 114°, C4–C5–O6 117°, C4–C5–C7 123°, O6–C5–C7 120°, C5–C7–C8 124°, C7–C8–C9 113°, C8–C9–C10 121°, C8–C9–C14 120°, C10–C9–C14 119°, C9–C10–C11 121°, C10–C11–C12 120°, C11–C12–C13 120°, C12–C13–C14 120°, C9–C14–C13 121°

atom x y z
O1 -1.346 3.806 0.734
C2 -2.344 3.775 -0.289
C3 -2.722 2.335 -0.551
C4 -1.558 1.462 -1.063
C5 -0.896 0.629 -0.007
O6 -0.284 1.295 1.013
C7 -0.869 -0.708 -0.041
C8 -0.198 -1.556 0.999
C9 1.140 -2.091 0.544
C10 1.400 -3.458 0.504
C11 2.640 -3.938 0.089
C12 3.637 -3.049 -0.292
C13 3.387 -1.679 -0.257
C14 2.149 -1.206 0.156
H15 -0.990 4.692 0.808
H16 -1.949 4.227 -1.203
H17 -3.217 4.344 0.033
H18 -3.519 2.348 -1.297
H19 -3.144 1.900 0.356
H20 -0.808 2.106 -1.536
H21 -1.922 0.783 -1.831
H22 -0.534 2.230 0.980
H23 -1.319 -1.200 -0.893
H24 -0.842 -2.396 1.264
H25 -0.055 -0.956 1.899
H26 0.626 -4.154 0.803
H27 2.824 -5.003 0.063
H28 4.601 -3.418 -0.615
H29 4.159 -0.982 -0.550
H30 1.953 -0.141 0.183

N#CC/C(=N\O)c1ccc(C#N)cc1

Bonds of each atom but hydrogen, with their lengths:
N1: C2 1.155
C2: N1 1.155, C3 1.463
C3: C2 1.463, C4 1.511, H15 1.086, H16 1.088
C4: C3 1.511, N5 1.282, C7 1.476
N5: C4 1.282, O6 1.390
O6: N5 1.390, H17 0.960
C7: C4 1.476, C8 1.395, C14 1.399
C8: C7 1.395, C9 1.389, H18 1.080
C9: C8 1.389, C10 1.394, H19 1.080
C10: C9 1.394, C11 1.434, C13 1.398
C11: C10 1.434, N12 1.158
N12: C11 1.158
C13: C10 1.398, C14 1.383, H20 1.079
C14: C7 1.399, C13 1.383, H21 1.080

Angles: N1–C2–C3 179°, C2–C3–C4 112°, C3–C4–N5 123°, C3–C4–C7 120°, N5–C4–C7 117°, C4–N5–O6 112°, C4–C7–C8 120°, C4–C7–C14 120°, C8–C7–C14 119°, C7–C8–C9 121°, C8–C9–C10 120°, C9–C10–C11 120°, C9–C10–C13 120°, C11–C10–C13 120°, C10–C11–N12 180°, C10–C13–C14 120°, C7–C14–C13 120°

atom x y z
N1 1.137 3.691 1.002
C2 0.547 3.123 0.187
C3 -0.177 2.376 -0.842
C4 -0.925 1.199 -0.260
N5 -2.163 1.256 0.067
O6 -2.707 2.515 -0.159
C7 -0.234 -0.089 -0.054
C8 1.157 -0.134 0.043
C9 1.811 -1.342 0.248
C10 1.072 -2.519 0.351
C11 1.743 -3.770 0.551
N12 2.283 -4.782 0.709
C13 -0.322 -2.483 0.255
C14 -0.967 -1.276 0.054
H15 -0.880 3.045 -1.330
H16 0.540 2.026 -1.582
H17 -3.612 2.408 0.143
H18 1.743 0.772 -0.013
H19 2.887 -1.374 0.331
H20 -0.886 -3.400 0.329
H21 -2.043 -1.241 -0.026